Bond dissociation enthalpy by substituent, calculated (gas phase, 298.15 K, ±0.02 eV)

substituent	molecule	product	bond dissociation enthalpy (eV)
acetamido	CC(=O)NC1CCN(NC(C)=O)C1	CC(=O)NC1[CH]CN(NC(C)=O)C1 + [H]	4.206
isopropyl	CC(=O)NC1CCN(C(C)C)C1	CC(=O)NC1[CH]CN(C(C)C)C1 + [H]	4.271
methoxy	CON1CCC(NC(C)=O)C1	CON1C[CH]C(NC(C)=O)C1 + [H]	4.272
H	CC(=O)NC1CCNC1	CC(=O)NC1[CH]CNC1 + [H]	4.272
chloro	CC(=O)NC1CCN(Cl)C1	CC(=O)NC1[CH]CN(Cl)C1 + [H]	4.275
dimethylamino	CC(=O)NC1CCN(N(C)C)C1	CC(=O)NC1[CH]CN(N(C)C)C1 + [H]	4.277
methyl	CC(=O)NC1CCN(C)C1	CC(=O)NC1[CH]CN(C)C1 + [H]	4.278
vinyl	C=CN1CCC(NC(C)=O)C1	C=CN1C[CH]C(NC(C)=O)C1 + [H]	4.281
bromo	CC(=O)NC1CCN(Br)C1	CC(=O)NC1[CH]CN(Br)C1 + [H]	4.286
trifluoromethyl	CC(=O)NC1CCN(C(F)(F)F)C1	CC(=O)NC1[CH]CN(C(F)(F)F)C1 + [H]	4.302
carbamoyl	CC(=O)NC1CCN(C(N)=O)C1	CC(=O)NC1[CH]CN(C(N)=O)C1 + [H]	4.327
methoxycarbonyl	COC(=O)N1CCC(NC(C)=O)C1	COC(=O)N1C[CH]C(NC(C)=O)C1 + [H]	4.331

substituent	molecule	product	bond dissociation enthalpy (eV)
tert-butyl	C=Cc1cncc(C(C)(C)C)c1	C=Cc1[c]c(C(C)(C)C)cnc1 + [H]	4.784
carbamoyl	C=Cc1cncc(C(N)=O)c1	C=Cc1[c]c(C(N)=O)cnc1 + [H]	4.802
cyclopropyl	C=Cc1cncc(C2CC2)c1	C=Cc1[c]c(C2CC2)cnc1 + [H]	4.819
vinyl	C=Cc1cncc(C=C)c1	C=Cc1[c]c(C=C)cnc1 + [H]	4.824
ethyl	C=Cc1cncc(CC)c1	C=Cc1[c]c(CC)cnc1 + [H]	4.832
phenyl	C=Cc1cncc(-c2ccccc2)c1	C=Cc1[c]c(-c2ccccc2)cnc1 + [H]	4.841
methylthio	C=Cc1cncc(SC)c1	C=Cc1[c]c(SC)cnc1 + [H]	4.865
hydroxy	C=Cc1cncc(O)c1	C=Cc1[c]c(O)cnc1 + [H]	4.893
ethynyl	C#Cc1cncc(C=C)c1	C#Cc1[c]c(C=C)cnc1 + [H]	4.898
trifluoromethyl	C=Cc1cncc(C(F)(F)F)c1	C=Cc1[c]c(C(F)(F)F)cnc1 + [H]	4.908
chloro	C=Cc1cncc(Cl)c1	C=Cc1[c]c(Cl)cnc1 + [H]	4.921
fluoro	C=Cc1cncc(F)c1	C=Cc1[c]c(F)cnc1 + [H]	4.961

substituent	molecule	product	bond dissociation enthalpy (eV)
tert-butyl	CC(C)(C)CC(C)(C)[N+](=O)[O-]	C[C](CC(C)(C)C)[N+](=O)[O-] + [CH3]	3.475
isopropyl	CC(C)CC(C)(C)[N+](=O)[O-]	C[C](CC(C)C)[N+](=O)[O-] + [CH3]	3.587
methylthio	CSCC(C)(C)[N+](=O)[O-]	CSC[C](C)[N+](=O)[O-] + [CH3]	3.606
aminomethyl	CC(C)(CCN)[N+](=O)[O-]	[CH3] + C[C](CCN)[N+](=O)[O-]	3.633
mercapto	CC(C)(CS)[N+](=O)[O-]	[CH3] + C[C](CS)[N+](=O)[O-]	3.637
dimethylamino	CN(C)CC(C)(C)[N+](=O)[O-]	C[C](CN(C)C)[N+](=O)[O-] + [CH3]	3.639
H	CC(C)(C)[N+](=O)[O-]	[CH3] + C[C](C)[N+](=O)[O-]	3.654
carboxy	CC(C)(CC(=O)O)[N+](=O)[O-]	[CH3] + C[C](CC(=O)O)[N+](=O)[O-]	3.702
methoxy	COCC(C)(C)[N+](=O)[O-]	COC[C](C)[N+](=O)[O-] + [CH3]	3.719
ethynyl	C#CCC(C)(C)[N+](=O)[O-]	C#CC[C](C)[N+](=O)[O-] + [CH3]	3.722
acetoxy	CC(=O)OCC(C)(C)[N+](=O)[O-]	C[C](COC(C)=O)[N+](=O)[O-] + [CH3]	3.764
hydroxy	CC(C)(CO)[N+](=O)[O-]	[CH3] + C[C](CO)[N+](=O)[O-]	3.769